## Bond dissociation enthalpies of CC1CC2OCCC2S1 (computed, isolated molecules, 298.15 K, ±0.02 eV)

bond: radicals formed, bond dissociation enthalpy (eV)
- C-C: [CH3] + [CH]1CC2OCCC2S1, 3.614
- C-H: [CH2]C1CC2OCCC2S1 + [H], 4.377
- C-H: C[C]1CC2OCCC2S1 + [H], 3.992
- C-H: CC1[CH]C2OCCC2S1 + [H], 4.380
- C-H: CC1C[C]2OCCC2S1 + [H], 4.144
- C-H: CC1CC2O[CH]CC2S1 + [H], 4.093
- C-H: CC1CC2OC[CH]C2S1 + [H], 4.253
- C-H: CC1CC2OCC[C]2S1 + [H], 4.127